## Calculated bonds broken and formed (gas phase, 298.15 K, bond dissociation enthalpies in kJ/mol, ±3 kJ/mol)

CCc1cc2ccc(C(=O)OC)cc2o1 + bromine, BrBr -> hydrogen bromide, Br + COC(=O)c1ccc2cc(CCBr)oc2c1: ΔH -41.8 kJ/mol
  broken: H-C in CCc1cc2ccc(C(=O)OC)cc2o1 427.7, Br-Br in bromine, BrBr 192.5
  formed: H-Br in hydrogen bromide, Br 364.7, C-Br in COC(=O)c1ccc2cc(CCBr)oc2c1 297.3